**Calculated bond dissociation enthalpies of CC(=O)CCCCl (gas phase, 298.15 K, machine-learned potential, ±0.019 eV)**

| bond | radicals formed | bond dissociation enthalpy (eV) |
| --- | --- | --- |
| C-C | [CH3] + O=[C]CCCCl | 3.700 |
| C-C | C[C]=O + [CH2]CCCl | 3.686 |
| C-C | [CH2]C(C)=O + [CH2]CCl | 3.683 |
| C-C | [CH2]CC(C)=O + [CH2]Cl | 3.889 |
| C-Cl | [CH2]CCC(C)=O + [Cl] | 3.733 |
| C-H | [CH2]C(=O)CCCCl + [H] | 4.182 |
| C-H | CC(=O)[CH]CCCl + [H] | 4.036 |
| C-H | CC(=O)C[CH]CCl + [H] | 4.308 |
| C-H | CC(=O)CC[CH]Cl + [H] | 4.249 |